# Reaction enthalpies from bond strengths, computed (gas phase, 298.15 K, bond dissociation enthalpies in kJ/mol, from a machine-learned potential, ±2 kJ/mol)

CC(=O)c1cc(O)on1 + F → CC(=O)c1cc(F)on1 + O; broken C-O in CC(=O)c1cc(O)on1 498.5, F-H in F 570.3; formed C-F in CC(=O)c1cc(F)on1 541.4, O-H in O 496.4; ΔH 1068.8 - 1037.8 = 31.0 kJ/mol

CC(=O)c1cc(S)on1 + O → O=C(O)c1cc(S)on1 + C; broken C-C in CC(=O)c1cc(S)on1 373.0, O-H in O 496.4; formed C-O in O=C(O)c1cc(S)on1 459.3, C-H in C 438.0; ΔH 869.4 - 897.3 = -27.9 kJ/mol

CC(=O)c1ccon1 + N → CN + O=Cc1ccon1; broken C-C in CC(=O)c1ccon1 372.8, N-H in N 448.6; formed C-N in CN 352.4, C-H in O=Cc1ccon1 389.1; ΔH 821.4 - 741.5 = 79.9 kJ/mol